## Reaction energies, computed (isolated molecules, 298.15 K, ±2 to 5 kJ/mol)

reaction	heat of reaction (kJ/mol)
FC(F)c1ccc[nH]1 + ClCl → FC(F)c1ccc(Cl)[nH]1 + Cl	-111.0
FC(F)c1ccc[nH]1 + C → Cc1ccc[nH]1 + FCF	26.7
Nc1cc(C=O)cc(C(=O)Nc2cc3c(cn2)CCSC3)c1 + CN → CN=Cc1cc(N)cc(C(=O)Nc2cc3c(cn2)CCSC3)c1 + O	-19.4
Nc1cc(C=O)cc(C(=O)Nc2cc3c(cn2)CCSC3)c1 + O[N+](=O)[O-] → Nc1cc(C=O)cc(C(=O)Nc2ncc3c(c2[N+](=O)[O-])CSCC3)c1 + O	-88.5
CPc1ccc(C(F)(F)F)cc1 + ClCl → FC(F)(F)c1ccc(PCCl)cc1 + Cl	-110.3
CPc1ccc(C(F)(F)F)cc1 + O[N+](=O)[O-] → CPc1ccc(C(F)(F)F)cc1[N+](=O)[O-] + O	-106.0
NCC(=O)c1cccc(C(=O)O)c1 + ClCl → NCC(=O)c1cccc(C(=O)O)c1Cl + Cl	-80.5
NCC(=O)c1cccc(C(=O)O)c1 + CN → CNC(=O)c1cccc(C(=O)CN)c1 + O	-25.7
Cc1cccc(NC(=O)NC23CCCC(Cl)C2CCN3CCl)c1 + O[N+](=O)[O-] → Cc1cc(NC(=O)NC23CCCC(Cl)C2CCN3CCl)ccc1[N+](=O)[O-] + O	-104.1
Cc1cccc(NC(=O)NC23CCCC(Cl)C2CCN3CCl)c1 + O → Cc1cccc(N)c1 + O=C(O)NC12CCCC(Cl)C1CCN2CCl	17.9
CC(=O)ON1CCOC(N(C)C)C1 + ClCl → CC(=O)ON1CCOC(Cl)(N(C)C)C1 + Cl	-141.6
CC(=O)ON1CCOC(N(C)C)C1 + C → CC + CN(C)C1CN(OC=O)CCO1	39.8
FC(F)(F)c1ccc2ccc(Cl)cc2n1 + ClCl → FC(F)(F)c1cc(Cl)c2ccc(Cl)cc2n1 + Cl	-118.9
FC(F)(F)c1ccc2ccc(Cl)cc2n1 + O[N+](=O)[O-] → O=[N+]([O-])c1cc2ccc(Cl)cc2nc1C(F)(F)F + O	-84.4
C#Cc1ccnc(Cl)c1 + ClCl → C#Cc1ccnc(Cl)c1Cl + Cl	-107.0
C#Cc1ccnc(Cl)c1 + C → C#C + Cc1ccnc(Cl)c1	24.8